## Bond strengths (calculated, isolated molecules, 298.15 K, from a machine-learned potential, ±2 kJ/mol)

### FC(F)(F)C1=CCCC1c1ccco1

bond: radicals formed | bond dissociation enthalpy (kJ/mol)
C-F: [F] + F[C](F)C1=CCCC1c1ccco1 | 489.2
C-C: F[C](F)F + [C]1=CCCC1c1ccco1 | 474.9
C-C: FC(F)(F)C1=CCC[CH]1 + [c]1ccco1 | 408.4
C-H: FC(F)(F)C1=[C]CCC1c1ccco1 + [H] | 481.5
C-H: FC(F)(F)C1=C[CH]CC1c1ccco1 + [H] | 354.5
C-H: FC(F)(F)C1=CC[CH]C1c1ccco1 + [H] | 409.8
C-H: FC(F)(F)C1=CCC[C]1c1ccco1 + [H] | 318.8
C-H: FC(F)(F)C1=CCCC1c1[c]cco1 + [H] | 502.8
C-H: FC(F)(F)C1=CCCC1c1c[c]co1 + [H] | 501.6
C-H: FC(F)(F)C1=CCCC1c1cc[c]o1 + [H] | 501.4

### FC(F)(F)C1C=CCC1

C-F: [F] + F[C](F)C1C=CCC1 | 535.4
C-C: F[C](F)F + [CH]1C=CCC1 | 359.2
C-H: FC(F)(F)[C]1C=CCC1 + [H] | 358.3
C-H: FC(F)(F)C1[C]=CCC1 + [H] | 482.6
C-H: FC(F)(F)C1C=[C]CC1 + [H] | 478.1
C-H: FC(F)(F)C1C=C[CH]C1 + [H] | 355.0
C-H: FC(F)(F)C1[CH]CC=C1 + [H] | 409.5

### FC(F)(F)OC1=CCCC1

C-F: [F] + F[C](F)OC1=CCCC1 | 533.4
C-O: F[C](F)F + [O]C1=CCCC1 | 314.6
C-O: [O]C(F)(F)F + [C]1=CCCC1 | 476.0
C-H: FC(F)(F)OC1=[C]CCC1 + [H] | 486.0
C-H: FC(F)(F)OC1=C[CH]CC1 + [H] | 357.9
C-H: FC(F)(F)OC1=CC[CH]C1 + [H] | 406.2
C-H: FC(F)(F)OC1=CCC[CH]1 + [H] | 359.7

### FC(F)(F)OC1C=CCC1

C-F: [F] + F[C](F)OC1C=CCC1 | 535.5
C-O: F[C](F)F + [O]C1C=CCC1 | 441.0
C-O: [O]C(F)(F)F + [CH]1C=CCC1 | 356.2
C-H: FC(F)(F)O[C]1C=CCC1 + [H] | 363.3
C-H: FC(F)(F)OC1[C]=CCC1 + [H] | 484.4
C-H: FC(F)(F)OC1C=[C]CC1 + [H] | 477.7
C-H: FC(F)(F)OC1C=C[CH]C1 + [H] | 357.4
C-H: FC(F)(F)OC1[CH]CC=C1 + [H] | 410.7

### FC(F)(F)c1ccc(C2=CCCC2)cc1

C-F: [F] + F[C](F)c1ccc(C2=CCCC2)cc1 | 493.6
C-C: F[C](F)F + [c]1ccc(C2=CCCC2)cc1 | 465.1
C-C: FC(F)(F)c1cc[c]cc1 + [C]1=CCCC1 | 508.3
C-H: FC(F)(F)c1[c]cc(C2=CCCC2)cc1 + [H] | 476.9
C-H: FC(F)(F)c1c[c]c(C2=CCCC2)cc1 + [H] | 472.0
C-H: FC(F)(F)c1ccc(C2=[C]CCC2)cc1 + [H] | 474.6
C-H: FC(F)(F)c1ccc(C2=C[CH]CC2)cc1 + [H] | 331.5
C-H: FC(F)(F)c1ccc(C2=CC[CH]C2)cc1 + [H] | 405.7
C-H: FC(F)(F)c1ccc(C2=CCC[CH]2)cc1 + [H] | 358.3

### FC(F)(F)c1ccc(C2C=CCC2)cc1

C-F: [F] + F[C](F)c1ccc(C2C=CCC2)cc1 | 500.4
C-C: F[C](F)F + [c]1ccc(C2C=CCC2)cc1 | 465.1
C-C: FC(F)(F)c1cc[c]cc1 + [CH]1C=CCC1 | 369.0
C-H: FC(F)(F)c1[c]cc(C2C=CCC2)cc1 + [H] | 476.2
C-H: FC(F)(F)c1c[c]c(C2C=CCC2)cc1 + [H] | 474.6
C-H: FC(F)(F)c1ccc([C]2C=CCC2)cc1 + [H] | 316.1
C-H: FC(F)(F)c1ccc(C2[C]=CCC2)cc1 + [H] | 478.7
C-H: FC(F)(F)c1ccc(C2C=[C]CC2)cc1 + [H] | 476.3
C-H: FC(F)(F)c1ccc(C2C=C[CH]C2)cc1 + [H] | 354.4
C-H: FC(F)(F)c1ccc(C2[CH]CC=C2)cc1 + [H] | 406.9